# Conformers (computed, isolated molecules, atoms numbered as in the SMILES, hydrogens last, ±0.4 kJ/mol)

## O=C(Oc1ccccc1)C(=O)c1ccco1

conformer: shape, relative energy (kJ/mol)
1: O1-C2-O3-C4 -1°; C2-O3-C4-C5 -64°; O1-C2-C10-O11 157°; C2-C10-C12-C13 0°, 0.0
2: O1-C2-O3-C4 0°; C2-O3-C4-C5 68°; O1-C2-C10-O11 169°; C2-C10-C12-C13 0°, 0.2
3: O1-C2-O3-C4 -1°; C2-O3-C4-C5 70°; O1-C2-C10-O11 -94°; C2-C10-C12-C13 -176°, 6.1
4: O1-C2-O3-C4 3°; C2-O3-C4-C5 67°; O1-C2-C10-O11 91°; C2-C10-C12-C13 179°, 6.1
5: O1-C2-O3-C4 -1°; C2-O3-C4-C5 115°; O1-C2-C10-O11 -44°; C2-C10-C12-C13 3°, 8.2

## CN(/C=C/[S@@](C)=O)Cc1ccncc1

1: C1-N2-C3-C4 6°; C3-C4-S5-C6 -111°; C1-N2-C8-C9 61°; N2-C8-C9-C10 59°, 0.0
2: C1-N2-C3-C4 -8°; C3-C4-S5-C6 -122°; C1-N2-C8-C9 -62°; N2-C8-C9-C10 117°, 0.3
3: C1-N2-C3-C4 154°; C3-C4-S5-C6 -113°; C1-N2-C8-C9 143°; N2-C8-C9-C10 156°, 2.1
4: C1-N2-C3-C4 166°; C3-C4-S5-C6 136°; C1-N2-C8-C9 126°; N2-C8-C9-C10 170°, 7.8

## OCCC[C@@H](O)CO

1: H9-O1-C2-C3 66°; O1-C2-C3-C4 -74°; C2-C3-C4-C5 70°; C3-C4-C5-O6 -74°; C4-C5-O6-H17 170°; hydrogen bond O1-H···O6 1.87 Å; hydrogen bond O6-H···O8 2.24 Å, 0.0
2: H9-O1-C2-C3 -68°; O1-C2-C3-C4 -72°; C2-C3-C4-C5 69°; C3-C4-C5-O6 -71°; C4-C5-O6-H17 57°; hydrogen bond O6-H···O1 1.82 Å; hydrogen bond O8-H···O6 2.22 Å, 1.4
3: H9-O1-C2-C3 -60°; O1-C2-C3-C4 -177°; C2-C3-C4-C5 -179°; C3-C4-C5-O6 62°; C4-C5-O6-H17 169°; hydrogen bond O6-H···O8 2.22 Å, 6.1
4: H9-O1-C2-C3 29°; O1-C2-C3-C4 -84°; C2-C3-C4-C5 49°; C3-C4-C5-O6 50°; C4-C5-O6-H17 49°; hydrogen bond O1-H···O6 1.97 Å, 7.9
5: H9-O1-C2-C3 179°; O1-C2-C3-C4 62°; C2-C3-C4-C5 172°; C3-C4-C5-O6 -59°; C4-C5-O6-H17 -72°, 9.4